**Geometry and vibrations of N#CCNc1cccc(CN)c1, C9H11N3 (calculated, isolated molecules, Å, at the energy minimum)**

Vibrational wavenumbers, cm⁻¹: 36, 44, 61, 133, 175, 189, 249, 263, 319, 346, 372, 419, 456, 502, 534, 592, 636, 652, 709, 743, 798, 868, 875, 893, 897, 904, 951, 985, 1012, 1034, 1097, 1104, 1129, 1158, 1188, 1212, 1272, 1304, 1339, 1358, 1370, 1381, 1394, 1471, 1488, 1499, 1514, 1550, 1645, 1659, 1669, 2287, 3052, 3075, 3100, 3127, 3172, 3177, 3179, 3200, 3489, 3572, 3601
Zero-point energy: 5.175 eV
Entropy at 298.15 K (vibrations below 60 cm^-1 counted as 60): 445.5 J/(mol K)
Rotational constants (GHz): 1.217, 0.720, 0.508

23
N#CCNc1cccc(CN)c1
N -1.166 1.712 -1.329
H 2.407 -0.103 1.656
H 2.709 -1.766 1.192
H 0.735 -2.384 2.378
C 0.373 0.339 -0.010
H 0.513 1.130 0.715
C 1.920 -1.044 1.402
C -1.989 2.175 0.937
C -0.656 -0.544 -1.999
C 1.065 -0.860 0.173
C 0.035 -1.731 -1.822
C -0.490 0.507 -1.091
H -2.018 1.580 -1.849
C 0.897 -1.894 -0.741
H -1.848 3.536 -0.647
H 1.434 -2.824 -0.607
H -1.320 -0.418 -2.844
N 1.193 -1.505 2.586
H -0.099 -2.534 -2.534
C -1.296 2.678 -0.270
N -2.534 1.764 1.870
H 0.450 -0.851 2.804
H -0.313 3.038 0.030